**Conformers of NS(=O)(=O)[C@@H]1[C@H]2CCC[C@@H]2CCC[C@@H]1SCn1cncn1, calculated (gas phase, atoms numbered as in the SMILES, hydrogens last, ±0.4 kJ/mol)**

conformer  shape                                                                                                                                 energy above the lowest (kJ/mol)
1          H22-N1-S2-O3 2°; N1-S2-C5-C6 177°; C13-C14-S15-C16 87°; C14-S15-C16-N17 66°; S15-C16-N17-C18 48°; hydrogen bond N1-H···N19 2.29 Å     0.0
2          H22-N1-S2-O3 140°; N1-S2-C5-C6 177°; C13-C14-S15-C16 116°; C14-S15-C16-N17 90°; S15-C16-N17-C18 70°; hydrogen bond N1-H···N21 2.02 Å  2.8
3          H22-N1-S2-O3 -2°; N1-S2-C5-C6 -62°; C13-C14-S15-C16 76°; C14-S15-C16-N17 71°; S15-C16-N17-C18 82°                                     7.2
4          H22-N1-S2-O3 -125°; N1-S2-C5-C6 -179°; C13-C14-S15-C16 144°; C14-S15-C16-N17 -44°; S15-C16-N17-C18 127°                               7.6
5          H22-N1-S2-O3 10°; N1-S2-C5-C6 -67°; C13-C14-S15-C16 86°; C14-S15-C16-N17 64°; S15-C16-N17-C18 73°                                     11.2